Geometry of O=[N+]([O-])/C=C/COO, C3H5NO4, calculated (isolated molecules, Å, at the energy minimum)

Rotational constants (GHz): 4.752, 1.040, 0.902

13
O=[N+]([O-])/C=C/COO C3H5NO4
O 1.1119 1.7444 2.2178
C -0.5172 0.2852 -1.3786
H 0.7673 -1.0848 0.7247
O -1.2788 -1.7466 -0.6505
O -0.3702 -1.1014 -1.5874
C 0.6475 -0.0179 0.7925
H 0.0141 0.7371 -2.2187
C 0.0624 0.7749 -0.0934
O 1.7271 -0.2606 2.7777
N 1.1999 0.5417 2.0181
H 0.0002 1.8349 0.1170
H -1.5700 0.5681 -1.4492
H -1.7944 -2.2750 -1.2700